## Deprotonation enthalpies, computed (gas phase, 298.15 K, machine-learned potential, ±0.5 kcal/mol)

### CSc1ccc(OC(C)=O)o1

ion formed	atom	deprotonation enthalpy (kcal/mol)
[CH2-]C(=O)Oc1ccc(SC)o1	C	356.0

### [SiH3]OCS

ion formed	atom	deprotonation enthalpy (kcal/mol)
[SiH3]OC[S-]	S	347.2